Calculated conformers (gas phase, atoms numbered as in the SMILES, hydrogens last, machine-learned potential, ±0.004 eV)

**CC#C/C=C/[C@H](O)CC(=O)O**

conformer	shape	relative energy (eV)
1	C4-C5-C6-O7 0°; C5-C6-O7-H18 176°; C5-C6-C8-C9 -177°; C6-C8-C9-O10 -11°; C8-C9-O11-H21 178°; hydrogen bond O7-H···O10 2.09 Å	0.000
2	C4-C5-C6-O7 -128°; C5-C6-O7-H18 179°; C5-C6-C8-C9 180°; C6-C8-C9-O10 -10°; C8-C9-O11-H21 178°; hydrogen bond O7-H···O10 2.08 Å	0.032
3	C4-C5-C6-O7 -121°; C5-C6-O7-H18 -67°; C5-C6-C8-C9 64°; C6-C8-C9-O10 18°; C8-C9-O11-H21 -178°; hydrogen bond O7-H···O10 2.08 Å	0.056
4	C4-C5-C6-O7 131°; C5-C6-O7-H18 171°; C5-C6-C8-C9 -179°; C6-C8-C9-O10 -7°; C8-C9-O11-H21 179°; hydrogen bond O7-H···O10 2.10 Å	0.062
5	C4-C5-C6-O7 138°; C5-C6-O7-H18 -71°; C5-C6-C8-C9 63°; C6-C8-C9-O10 32°; C8-C9-O11-H21 -178°; hydrogen bond O7-H···O10 2.04 Å	0.068

**CC(=O)[SiH2]CF**

conformer	shape	relative energy (eV)
1	C1-C2-Si4-C5 180°; C2-Si4-C5-F6 -180°	0.000
2	C1-C2-Si4-C5 -92°; C2-Si4-C5-F6 60°	0.007

**O=C=NCC=O**

conformer	shape	relative energy (eV)
1	C2-N3-C4-C5 0°; N3-C4-C5-O6 0°	0.000
2	C2-N3-C4-C5 -156°; N3-C4-C5-O6 173°	0.113
3	C2-N3-C4-C5 -180°; N3-C4-C5-O6 0°	0.154

**O=C(C[C@]1(F)CCCN1)C1CC1**

conformer	shape	relative energy (eV)
1	O1-C2-C3-C4 -83°; C2-C3-C4-F5 -178°; O1-C2-C10-C11 31°	0.000
2	O1-C2-C3-C4 -86°; C2-C3-C4-F5 -67°; O1-C2-C10-C11 30°; hydrogen bond N9-H···O1 2.29 Å	0.009
3	O1-C2-C3-C4 -85°; C2-C3-C4-F5 -178°; O1-C2-C10-C11 31°	0.017
4	O1-C2-C3-C4 74°; C2-C3-C4-F5 180°; O1-C2-C10-C11 -33°; hydrogen bond N9-H···O1 2.29 Å	0.023
5	O1-C2-C3-C4 7°; C2-C3-C4-F5 -177°; O1-C2-C10-C11 -36°; hydrogen bond N9-H···O1 2.19 Å	0.084